Computed conformers (gas phase, atoms numbered as in the SMILES, hydrogens last, ±0.4 kJ/mol)

O/N=C/[C@H]1CCCCC[C@H]1/N=C\c1ccc2c(n1)CCCC2:

conformer	shape	relative energy (kJ/mol)
1	H23-O1-N2-C3 178°; N2-C3-C4-C5 114°; C9-C10-N11-C12 -127°; N11-C12-C13-C14 158°	0.00
2	H23-O1-N2-C3 -179°; N2-C3-C4-C5 1°; C9-C10-N11-C12 -91°; N11-C12-C13-C14 -162°	1.27
3	H23-O1-N2-C3 179°; N2-C3-C4-C5 122°; C9-C10-N11-C12 -92°; N11-C12-C13-C14 -161°	2.09
4	H23-O1-N2-C3 -178°; N2-C3-C4-C5 -18°; C9-C10-N11-C12 -142°; N11-C12-C13-C14 -172°	5.05
5	H23-O1-N2-C3 179°; N2-C3-C4-C5 123°; C9-C10-N11-C12 -103°; N11-C12-C13-C14 36°	5.41

O/N=C/[C@H]1CCCCC[C@@H]1/N=C/c1ccc2c(n1)CCCC2:

conformer	shape	relative energy (kJ/mol)
1	H23-O1-N2-C3 -178°; N2-C3-C4-C5 109°; C9-C10-N11-C12 118°; N11-C12-C13-C14 -3°	0.00
2	H23-O1-N2-C3 177°; N2-C3-C4-C5 -108°; C9-C10-N11-C12 115°; N11-C12-C13-C14 0°	0.51
3	H23-O1-N2-C3 -179°; N2-C3-C4-C5 119°; C9-C10-N11-C12 127°; N11-C12-C13-C14 -3°	9.56
4	H23-O1-N2-C3 -179°; N2-C3-C4-C5 -5°; C9-C10-N11-C12 117°; N11-C12-C13-C14 0°	11.15
5	H23-O1-N2-C3 -179°; N2-C3-C4-C5 105°; C9-C10-N11-C12 -27°; N11-C12-C13-C14 1°	11.97

O/N=C/[C@H]1CCCCC[C@@H]1/N=C\c1ccc2c(n1)CCCC2:

conformer	shape	relative energy (kJ/mol)
1	H23-O1-N2-C3 180°; N2-C3-C4-C5 -116°; C9-C10-N11-C12 101°; N11-C12-C13-C14 154°	0.00
2	H23-O1-N2-C3 -179°; N2-C3-C4-C5 -2°; C9-C10-N11-C12 124°; N11-C12-C13-C14 -58°	3.20
3	H23-O1-N2-C3 -180°; N2-C3-C4-C5 -5°; C9-C10-N11-C12 139°; N11-C12-C13-C14 -152°	5.16
4	H23-O1-N2-C3 178°; N2-C3-C4-C5 110°; C9-C10-N11-C12 148°; N11-C12-C13-C14 -82°	15.18
5	H23-O1-N2-C3 -179°; N2-C3-C4-C5 -2°; C9-C10-N11-C12 89°; N11-C12-C13-C14 168°	15.19

O/N=C/[C@H]1CCCCCCN1:

conformer	shape	relative energy (kJ/mol)
1	H12-O1-N2-C3 -180°; N2-C3-C4-C5 -125°; hydrogen bond N11-H···N2 2.13 Å	0.00
2	H12-O1-N2-C3 -179°; N2-C3-C4-C5 -132°; hydrogen bond N11-H···N2 2.14 Å	3.81
3	H12-O1-N2-C3 -180°; N2-C3-C4-C5 -136°	4.15
4	H12-O1-N2-C3 180°; N2-C3-C4-C5 117°	5.25
5	H12-O1-N2-C3 180°; N2-C3-C4-C5 117°	6.54